# Reaction enthalpies from bond strengths (calculated, gas phase, 298.15 K, bond dissociation enthalpies in kJ/mol, ±1.8 kJ/mol)

C=C(C)CSC + O → C=C(CO)CSC + [H][H]; broken C-H in C=C(C)CSC 374, O-H in O 496; formed C-O in C=C(CO)CSC 342, H-H in [H][H] 435; ΔH 870 - 777 = 93 kJ/mol